**Enthalpies of isomers (computed, isolated molecules, 298.15 K)**

C10H12F3N5O3S (±1.3 kJ/mol):

isomer,relative enthalpy (kJ/mol)
NS(=O)(=O)[C@@H]1CCC[C@]1(C#CNc1cn[nH]n1)OC(F)(F)F,7.8
NS(=O)(=O)[C@@H]1CCC[C@@]1(C#CNc1cn[nH]n1)OC(F)(F)F,0.0

C9H14OS (±0.9 kJ/mol):

isomer,relative enthalpy (kJ/mol)
C#C[C@@H]1SCCC[C@@H]1OCC,0.1
C#C[C@@H]1SCCC[C@H]1OCC,0.0

C10H14O2 (±0.9 kJ/mol):

isomer,relative enthalpy (kJ/mol)
CC(=O)C/C=C\[C@@H](C=O)C1CC1,0.0
CC(=O)C/C=C/[C@@H](C=O)C1CC1,0.0

C10H14N2O (±2 kJ/mol):

isomer,relative enthalpy (kJ/mol)
CN(C)c1cccc(C(=O)CN)c1,90.3
CN(C)CC(=O)c1cccc(N)c1,85.6
NCCC(=O)c1cccc(CN)c1,52.9
CNC(=O)c1cccc(N(C)C)c1,41.3
CCNC(=O)c1cccc(CN)c1,0.0

C8H13NO (±0.8 kJ/mol):

isomer,relative enthalpy (kJ/mol)
C=C/C=C\N(C)CC(C)=O,19.3
C=C/C=C/N(C)CC(C)=O,0.0

C9H16 (±0.8 kJ/mol):

isomer,relative enthalpy (kJ/mol)
C[C@@H]1CCC[C@@H]1C1CC1,5.3
C[C@@H]1CCC[C@H]1C1CC1,0.0

C10H16BrClN4O2 (±1.2 kJ/mol):

isomer,relative enthalpy (kJ/mol)
N[C@@H]1C[C@@H](Br)[C@]1(Cl)NC(=O)[C@@H]1CNC[C@@H]1/C=N/O,9.0
N[C@@H]1C[C@@H](Br)[C@]1(Cl)NC(=O)[C@H]1CNC[C@@H]1/C=N\O,7.8
N[C@@H]1C[C@H](Br)[C@@]1(Cl)NC(=O)[C@@H]1CNC[C@@H]1/C=N\O,6.1
N[C@@H]1C[C@@H](Br)[C@@]1(Cl)NC(=O)[C@@H]1CNC[C@H]1/C=N/O,0.0

C9H11N7 (±3 kJ/mol):

isomer,relative enthalpy (kJ/mol)
CCNc1ccn(/C=N/c2ccnnn2)n1,7.3
c1nn[nH]c1C[C@@H]1NCCc2cnnnc21,6.5
CC(C)n1nnc(/N=N/c2ccccn2)n1,0.0